Calculated positions (Å) and forces (eV/Å, ±0.009), distorted molecules. Atoms in the order of the SMILES, hydrogens last

# CC(=O)/C=C(/O)C(C)=O

Energy above the relaxed shape: 4.529 eV

atom x y z Fx Fy Fz
C1 0.724 -0.908 -2.622 0.295 -4.758 5.266
C2 0.658 -0.206 -1.257 2.675 1.103 -0.817
O3 1.185 0.888 -1.190 -0.331 1.262 0.002
C4 0.368 -0.899 -0.022 -2.412 -4.444 0.536
C5 -0.307 -0.581 1.120 1.653 0.254 2.259
O6 -0.465 -1.520 2.133 -1.434 -0.384 0.954
C7 -0.576 0.794 1.742 -0.065 -1.163 -6.109
C8 -0.647 1.971 0.836 -5.462 2.080 14.555
O9 -1.086 0.708 2.768 -2.141 0.985 6.301
H10 1.433 -1.915 -2.398 -1.639 2.819 -1.017
H11 -0.250 -1.310 -2.686 -1.134 -0.732 -0.968
H12 0.990 -0.306 -3.383 1.113 1.868 -2.266
H13 0.367 -2.060 -0.141 0.301 1.955 0.197
H14 -1.055 -1.265 3.023 2.345 0.236 -4.119
H15 -1.230 2.794 1.469 0.621 -1.820 -1.914
H16 0.182 2.311 0.773 10.462 4.319 -1.307
H17 -0.935 1.681 0.057 -4.847 -3.582 -11.552

Bond to hydrogen, length, relaxed length, force on H away from its neighbour:
C1–H10 1.252 1.090 -3.378
C1–H11 1.056 1.090 1.384
C1–H12 1.006 1.084 3.126
C4–H13 1.167 1.083 -1.965
O6–H14 1.098 0.975 -4.545
C8–H15 1.191 1.085 -2.579
C8–H16 0.898 1.086 11.382
C8–H17 0.880 1.087 12.997

# C=C(CO/C=C\C)C(F)F

Energy above the relaxed shape: 1.011 eV

atom x y z Fx Fy Fz
C1 -0.917 -1.631 -0.079 -2.961 1.551 4.986
C2 -1.006 -0.770 0.997 -1.258 -2.050 -0.919
C3 -0.102 0.325 1.344 1.185 1.195 0.119
O4 0.886 0.529 0.334 0.748 -0.564 0.728
C5 0.492 1.192 -0.776 -4.309 1.187 2.200
C6 1.161 1.271 -1.891 -1.447 1.313 -1.045
C7 2.402 0.593 -2.098 3.484 -0.096 -1.073
C8 -2.128 -0.977 2.010 -1.890 0.304 -4.282
F9 -1.716 -1.130 3.201 1.356 -0.267 3.411
F10 -2.978 0.159 2.016 0.765 -1.056 -0.096
H11 -0.155 -1.570 -0.700 3.244 0.321 -2.937
H12 -1.633 -2.422 -0.163 -0.242 -0.217 -0.133
H13 0.432 0.100 2.311 -0.379 0.235 -1.052
H14 -0.655 1.280 1.494 0.152 -0.586 -0.013
H15 -0.578 1.679 -0.609 2.345 -0.760 -0.671
H16 0.679 1.926 -2.640 0.604 -0.615 0.270
H17 3.273 1.358 -2.159 -1.266 -1.188 -0.390
H18 2.380 -0.040 -3.027 0.282 0.657 0.821
H19 2.714 -0.021 -1.249 -0.436 -0.096 -0.153
H20 -2.725 -1.864 1.701 0.023 0.731 0.233

Bond to hydrogen, length, relaxed length, force on H away from its neighbour:
C1–H11 0.985 1.080 4.382
C1–H12 1.070 1.080 0.333
C3–H13 1.127 1.089 -1.129
C3–H14 1.114 1.094 -0.580
C5–H15 1.187 1.083 -2.519
C6–H16 1.106 1.080 -0.811
C7–H17 1.161 1.091 -1.712
C7–H18 1.124 1.090 -1.054
C7–H19 1.093 1.088 -0.189
C8–H20 1.113 1.088 -0.660

# COC(=O)[C@@H](O)C[SiH3]

Energy above the relaxed shape: 4.166 eV

atom x y z Fx Fy Fz
C1 0.294 2.440 -1.926 3.205 1.806 1.146
O2 0.068 1.100 -1.447 3.050 0.710 2.137
C3 0.861 0.799 -0.263 1.976 9.527 -0.603
O4 1.632 1.635 0.507 -4.515 -3.540 -5.251
C5 0.662 -0.479 0.111 -3.017 -5.143 1.721
O6 1.484 -0.693 1.183 0.616 -2.027 1.380
C7 -1.042 -0.619 0.473 2.521 -1.959 -0.124
Si8 -1.449 -2.334 1.149 4.558 1.575 3.575
H9 -0.150 3.122 -1.157 0.331 -0.322 -1.029
H10 1.587 2.801 -1.959 -3.907 -1.451 0.113
H11 -0.105 2.577 -2.935 -0.063 -0.367 0.477
H12 0.656 -1.249 -0.732 0.921 0.963 1.163
H13 1.906 0.123 1.554 -1.007 -0.620 -1.231
H14 -1.580 -0.615 -0.444 -0.347 0.946 -0.804
H15 -1.279 0.086 1.206 -0.589 1.502 0.662
H16 -0.751 -2.380 2.780 -1.337 -0.066 -2.561
H17 -0.750 -3.276 0.374 0.880 -1.018 -0.849
H18 -2.718 -2.773 1.127 -3.282 -0.521 0.079

Bond to hydrogen, length, relaxed length, force on H away from its neighbour:
C1–H9 1.120 1.086 -1.034
C1–H10 1.343 1.085 -4.155
C1–H11 1.094 1.084 -0.463
C5–H12 1.142 1.093 -1.513
O6–H13 0.991 0.965 -1.401
C7–H14 1.063 1.091 0.873
C7–H15 1.044 1.094 1.612
Si8–H16 1.775 1.471 -2.878
Si8–H17 1.406 1.478 1.588
Si8–H18 1.343 1.478 3.270